**Geometry (computed, isolated molecules, Å, at the energy minimum)**

19
C6H5F3O5
H -0.198 1.224 2.191
O 1.464 -0.671 2.858
F -2.850 -1.035 -1.882
O 1.135 3.155 0.332
O -1.381 0.194 0.358
H 0.420 -0.926 -1.841
C 0.795 1.274 1.748
C 1.320 -0.135 1.639
C -0.653 0.367 -0.572
O 1.587 -0.722 0.623
H -0.651 0.184 -2.693
H 1.435 1.841 2.419
C -1.616 -1.538 -1.904
F -1.512 -2.421 -0.912
C 0.730 2.042 0.451
O 0.229 1.408 -0.672
H 1.790 -1.571 2.731
F -1.478 -2.210 -3.054
C -0.565 -0.461 -1.821

Structure: O=C(O)CC(=O)OC(=O)CC(F)(F)F

18
C7H7NOS2
C -1.088 2.874 -0.591
N 0.291 -2.227 2.135
H -1.626 -0.376 -1.159
H 0.976 -1.872 2.779
C -1.180 0.591 -0.982
C 1.252 -0.281 -0.909
C 0.172 0.764 -0.866
C 0.374 -1.906 0.831
C 1.425 -0.864 0.467
H 2.195 0.150 -1.235
H 0.949 -1.072 -1.592
H -0.328 -2.969 2.401
H -1.364 3.905 -0.450
C -1.904 1.805 -0.829
H -2.978 1.881 -0.896
S 0.559 2.411 -0.552
O -0.329 -2.390 -0.039
S 2.604 -0.421 1.486

Structure: NC(=O)C(=S)Cc1cccs1

24
C9H12BNO
H 2.401 0.361 0.164
H -0.887 2.506 3.157
C 1.677 0.830 0.819
C -0.165 2.042 2.500
H -1.120 0.123 2.579
C 0.890 2.787 1.986
H -0.124 -1.908 1.695
H 0.994 3.832 2.241
C -1.131 -0.543 -2.574
C 1.812 2.176 1.143
C -0.296 0.696 2.172
H -0.455 -2.729 -0.829
H -2.213 -2.393 -2.509
H 1.428 -1.876 0.919
H -1.959 -1.701 -4.129
H 2.636 2.746 0.737
N -0.545 -0.542 -1.303
O -1.316 0.502 -3.154
H -0.345 0.404 -1.000
C 0.456 -1.371 0.938
C -1.509 -1.876 -3.158
C 0.624 0.069 1.331
H -0.633 -2.512 -3.263
B -0.220 -1.622 -0.463

Structure: CC(=O)NBCc1ccccc1

28
C14H13N
C 3.346 1.278 -1.419
C -1.842 -2.037 1.182
C 1.344 -0.265 1.432
C 2.688 1.118 -0.202
H -5.107 2.117 -0.274
H 3.901 0.351 -3.272
H 2.805 -1.800 -2.718
C -0.981 0.494 0.830
H 1.634 -2.073 -0.559
H -2.155 -3.063 1.329
H -0.588 1.493 0.689
H 2.660 1.937 0.506
C -4.538 1.251 0.028
C 2.773 -0.979 -2.015
C 3.390 0.230 -2.328
H -5.084 0.331 0.179
C -2.329 0.238 0.613
C 2.118 -1.135 -0.801
H -3.793 -1.361 0.646
H 1.759 -1.109 1.981
C -3.216 1.334 0.205
H 3.822 2.220 -1.653
C -0.123 -0.535 1.223
N -0.541 -1.790 1.396
C 2.071 -0.087 0.120
C -2.762 -1.079 0.799
H -2.726 2.287 0.043
H 1.471 0.632 2.038

Structure: C=Cc1ccnc(Cc2ccccc2)c1

24
C9H13NO
H 0.155 1.062 1.741
O 0.557 1.470 0.964
H -2.690 -1.973 0.372
C 2.204 0.734 -1.281
C 0.815 1.278 -1.382
H 2.784 1.052 -0.424
C -0.972 -1.021 1.206
H -0.707 -0.996 -0.928
H 0.757 -1.147 2.415
N -2.425 2.022 -0.557
C -0.214 -0.615 -0.032
H -2.935 -0.274 0.729
H 2.181 -0.421 -3.044
H 0.844 2.368 -1.431
C -0.058 0.911 -0.173
H -2.897 -1.452 2.049
H 0.327 0.917 -2.288
C -1.389 1.538 -0.379
C -2.458 -1.184 1.090
C 2.741 -0.089 -2.180
H 0.797 -1.019 -0.004
H -0.852 -1.493 3.260
H 3.756 -0.447 -2.079
C -0.321 -1.221 2.358

Structure: C=CC[C@@](O)(C#N)CC(=C)C

43
C14H21N3O3S2
H -1.952 4.383 -3.807
H 4.220 -2.713 4.953
H 2.467 1.122 -1.304
C 0.523 -1.857 3.176
O 3.369 -3.158 4.957
H -2.420 2.835 -4.472
N -1.190 0.171 0.996
H 1.855 -4.435 0.631
O -2.240 -0.859 2.940
S 0.828 3.176 -2.641
N 1.562 1.270 -0.879
C -0.467 0.161 -0.269
H 1.853 -1.984 5.337
C 0.274 -3.063 1.085
O -2.391 -1.955 0.700
H -0.850 0.829 1.685
H -0.265 1.922 -4.322
C 1.736 -2.503 3.407
C 1.079 0.081 -0.162
H -0.704 2.283 -0.332
H -0.856 -0.688 -0.832
C 1.482 -3.703 1.333
C -0.185 -2.137 2.015
H 0.512 0.832 -2.689
C 2.218 -3.425 2.480
H 0.005 3.579 -4.813
C 0.544 1.568 -1.868
C -1.816 3.307 -3.692
H 3.150 -3.933 2.673
H 0.124 -1.150 3.892
H -2.018 3.632 -1.577
H 1.409 0.096 0.877
C -2.370 2.913 -2.320
H -3.453 3.030 -2.368
C -0.726 1.455 -1.048
C -2.037 1.504 -1.814
H 1.437 -0.851 -0.609
S -1.665 -1.229 1.689
H -0.316 -3.282 0.208
H -2.826 1.171 -1.137
N 2.473 -2.135 4.551
H -2.015 0.786 -2.640
C -0.356 2.959 -3.994

Structure: O=S(=O)(N[C@@H]1CN[C@@H]2SCCCC[C@H]21)c1cccc(NO)c1